Relaxed molecules, computed positions (Å). Atoms in the order of the SMILES, hydrogens last

## CC(=O)O/C=C/C=C/C=C\C1CCC1

Double bonds: C2=O3, C5=C6, C7=C8, C9=C10

Angles: C1–C2–O3 126°, C1–C2–O4 110°, O3–C2–O4 124°, C2–O4–C5 117°, O4–C5–C6 119°, C5–C6–C7 122°, C6–C7–C8 124°, C7–C8–C9 123°, C8–C9–C10 126°, C9–C10–C11 127°, C10–C11–C12 118°, C10–C11–C14 118°, C12–C11–C14 87°, C11–C12–C13 89°, C12–C13–C14 88°, C11–C14–C13 89°

C5=C6 E: O4 and C7 on opposite sides
C7=C8 E: C6 and C9 on opposite sides
C9=C10 Z: C8 and C11 on the same side

atom x y z
C1 4.163 -5.272 0.909
C2 3.777 -4.300 -0.161
O3 4.180 -4.292 -1.292
O4 2.883 -3.398 0.328
C5 2.431 -2.426 -0.539
C6 1.504 -1.559 -0.120
C7 0.984 -0.512 -0.966
C8 0.033 0.358 -0.575
C9 -0.483 1.403 -1.434
C10 -1.443 2.292 -1.120
C11 -2.189 2.398 0.159
C12 -2.248 3.777 0.870
C13 -3.712 3.474 1.250
C14 -3.739 2.446 0.100
H15 4.611 -4.736 1.743
H16 3.273 -5.775 1.281
H17 4.864 -5.993 0.507
H18 2.874 -2.439 -1.523
H19 1.124 -1.644 0.892
H20 1.388 -0.436 -1.971
H21 -0.365 0.271 0.430
H22 -0.041 1.460 -2.423
H23 -1.721 3.020 -1.875
H24 -1.879 1.638 0.874
H25 -2.189 4.583 0.138
H26 -1.529 3.965 1.664
H27 -4.426 4.293 1.219
H28 -3.775 2.983 2.220
H29 -4.067 2.907 -0.832
H30 -4.279 1.512 0.245

## COc1ccc(/C=C/C=C/CO)cc1

Double bonds: C7=C8, C9=C10
Aromatic bonds: C3:C4, C3:C14, C4:C5, C5:C6, C6:C13, C13:C14

Angles: C1–O2–C3 117°, O2–C3–C4 124°, O2–C3–C14 116°, C4–C3–C14 120°, C3–C4–C5 120°, C4–C5–C6 122°, C5–C6–C7 123°, C5–C6–C13 118°, C7–C6–C13 119°, C6–C7–C8 127°, C7–C8–C9 123°, C8–C9–C10 124°, C9–C10–C11 123°, C10–C11–O12 112°, C6–C13–C14 122°, C3–C14–C13 120°

C7=C8 E: C6 and C9 on opposite sides
C9=C10 E: C8 and C11 on opposite sides

atom x y z
C1 -0.911 1.770 -5.179
O2 -0.866 0.413 -4.784
C3 -0.624 0.162 -3.471
C4 -0.406 1.144 -2.507
C5 -0.172 0.776 -1.187
C6 -0.149 -0.563 -0.794
C7 0.078 -0.994 0.583
C8 0.190 -0.208 1.670
C9 0.408 -0.735 3.001
C10 0.509 0.021 4.105
C11 0.739 -0.545 5.466
O12 1.954 -0.075 6.044
C13 -0.364 -1.532 -1.784
C14 -0.600 -1.183 -3.101
H15 0.048 2.263 -5.008
H16 -1.695 2.310 -4.646
H17 -1.132 1.765 -6.241
H18 -0.414 2.191 -2.768
H19 0.000 1.557 -0.459
H20 0.150 -2.068 0.728
H21 0.109 0.870 1.580
H22 0.482 -1.814 3.095
H23 0.446 1.102 4.029
H24 0.724 -1.637 5.420
H25 -0.043 -0.228 6.155
H26 2.656 -0.249 5.415
H27 -0.349 -2.578 -1.508
H28 -0.768 -1.934 -3.859

## N=C(CCN)OCc1cccs1

Double bond: N1=C2
Aromatic bonds: C8:C9, C8:S12, C9:C10, C10:C11, C11:S12

Angles: N1–C2–C3 128°, N1–C2–O6 121°, C3–C2–O6 111°, C2–C3–C4 110°, C3–C4–N5 116°, C2–O6–C7 116°, O6–C7–C8 111°, C7–C8–C9 128°, C7–C8–S12 121°, C9–C8–S12 111°, C8–C9–C10 113°, C9–C10–C11 112°, C10–C11–S12 112°, C8–S12–C11 92°

atom x y z
N1 0.899 1.324 -1.429
C2 0.130 0.341 -1.666
C3 -1.272 0.384 -2.199
C4 -2.248 0.845 -1.105
N5 -2.235 0.071 0.126
O6 0.495 -0.925 -1.374
C7 1.709 -1.079 -0.618
C8 1.455 -0.871 0.837
C9 1.639 0.271 1.570
C10 1.219 0.132 2.920
C11 0.715 -1.111 3.184
S12 0.758 -2.115 1.800
H13 0.451 2.186 -1.725
H14 -1.318 1.071 -3.045
H15 -1.549 -0.611 -2.549
H16 -3.258 0.830 -1.515
H17 -2.027 1.882 -0.846
H18 -1.339 0.154 0.592
H19 -2.361 -0.913 -0.072
H20 2.030 -2.097 -0.826
H21 2.453 -0.372 -0.973
H22 2.043 1.172 1.137
H23 1.282 0.915 3.660
H24 0.330 -1.488 4.116